Bond dissociation enthalpies, computed (isolated molecules, 298.15 K, some bonds left out, ±0.02 eV)

COC(C)(OC)[N+](=O)[O-]:

bond  radicals formed                                   bond dissociation enthalpy (eV)
C-N   CO[C](C)OC + O=[N+][O-]                           2.543
C-O   methoxy radical (C[O]) + CO[C](C)[N+](=O)[O-]     3.643
C-C   CO[C](OC)[N+](=O)[O-] + methyl radical ([CH3])    3.831
C-H   [CH2]OC(C)(OC)[N+](=O)[O-] + hydrogen atom ([H])  4.280
C-H   [CH2]C(OC)(OC)[N+](=O)[O-] + hydrogen atom ([H])  4.530

COC(C)(S)OC:

bond  radicals formed                        bond dissociation enthalpy (eV)
C-S   CO[C](C)OC + sulfanyl radical ([SH])   3.086
C-O   methoxy radical (C[O]) + CO[C](C)S     3.697
C-C   CO[C](S)OC + methyl radical ([CH3])    3.732
S-H   COC(C)([S])OC + hydrogen atom ([H])    3.873
C-H   [CH2]OC(C)(S)OC + hydrogen atom ([H])  4.203
C-H   [CH2]C(S)(OC)OC + hydrogen atom ([H])  4.402

COC(CC(C)=O)OC:

bond  radicals formed                           bond dissociation enthalpy (eV)
C-O   methyl radical ([CH3]) + COC([O])CC(C)=O  3.575
C-C   CO[CH]OC + [CH2]C(C)=O                    3.595
C-C   [CH2]C(OC)OC + acetyl radical (C[C]=O)    3.655
C-C   COC(C[C]=O)OC + methyl radical ([CH3])    3.695
C-O   methoxy radical (C[O]) + CO[CH]CC(C)=O    3.822
C-H   CO[C](CC(C)=O)OC + hydrogen atom ([H])    4.112
C-H   COC([CH]C(C)=O)OC + hydrogen atom ([H])   4.130
C-H   [CH2]OC(CC(C)=O)OC + hydrogen atom ([H])  4.175
C-H   [CH2]C(=O)CC(OC)OC + hydrogen atom ([H])  4.190

COC(CC1CC1)OC:

bond  radicals formed                          bond dissociation enthalpy (eV)
C-O   methyl radical ([CH3]) + COC([O])CC1CC1  3.567
C-C   CO[CH]OC + [CH2]C1CC1                    3.733
C-O   methoxy radical (C[O]) + CO[CH]CC1CC1    3.871
C-H   [CH2]OC(CC1CC1)OC + hydrogen atom ([H])  4.199
C-H   CO[C](CC1CC1)OC + hydrogen atom ([H])    4.201
C-H   COC([CH]C1CC1)OC + hydrogen atom ([H])   4.220
C-C   [CH2]C(OC)OC + [CH]1CC1                  4.323
C-H   COC(C[C]1CC1)OC + hydrogen atom ([H])    4.629
C-H   COC(CC1[CH]C1)OC + hydrogen atom ([H])   4.717

COC(CC=O)OC:

bond  radicals formed                         bond dissociation enthalpy (eV)
C-C   CO[CH]OC + [CH2]C=O                     3.517
C-O   methyl radical ([CH3]) + COC([O])CC=O   3.579
C-C   [CH2]C(OC)OC + formyl radical ([CH]=O)  3.633
C-O   methoxy radical (C[O]) + CO[CH]CC=O     3.806
C-H   COC(C[C]=O)OC + hydrogen atom ([H])     3.879
C-H   COC([CH]C=O)OC + hydrogen atom ([H])    4.062
C-H   CO[C](CC=O)OC + hydrogen atom ([H])     4.121
C-H   [CH2]OC(CC=O)OC + hydrogen atom ([H])   4.174

COC(CCCl)OC:

bond  radicals formed                        bond dissociation enthalpy (eV)
C-O   methyl radical ([CH3]) + COC([O])CCCl  3.561
C-Cl  [CH2]CC(OC)OC + chlorine atom ([Cl])   3.673
C-O   methoxy radical (C[O]) + CO[CH]CCCl    3.838
C-C   CO[CH]OC + [CH2]CCl                    3.845
C-C   [CH2]C(OC)OC + [CH2]Cl                 3.898
C-H   [CH2]OC(CCCl)OC + hydrogen atom ([H])  4.163
C-H   CO[C](CCCl)OC + hydrogen atom ([H])    4.186
C-H   COC(C[CH]Cl)OC + hydrogen atom ([H])   4.243
C-H   COC([CH]CCl)OC + hydrogen atom ([H])   4.319

COC(CCF)OC:

bond  radicals formed                       bond dissociation enthalpy (eV)
C-O   methyl radical ([CH3]) + COC([O])CCF  3.567
C-O   methoxy radical (C[O]) + CO[CH]CCF    3.844
C-C   CO[CH]OC + [CH2]CF                    3.890
C-C   [CH2]C(OC)OC + [CH2]F                 4.039
C-H   CO[C](CCF)OC + hydrogen atom ([H])    4.190
C-H   [CH2]OC(CCF)OC + hydrogen atom ([H])  4.214
C-H   COC(C[CH]F)OC + hydrogen atom ([H])   4.342
C-H   COC([CH]CF)OC + hydrogen atom ([H])   4.416
C-F   [CH2]CC(OC)OC + fluorine atom ([F])   4.890

COC(CCO)OC:

bond  radicals formed                          bond dissociation enthalpy (eV)
C-O   methyl radical ([CH3]) + COC([O])CCO     3.581
C-O   methoxy radical (C[O]) + CO[CH]CCO       3.867
C-C   [CH2]C(OC)OC + [CH2]O                    3.870
C-C   CO[CH]OC + [CH2]CO                       3.928
C-H   COC(C[CH]O)OC + hydrogen atom ([H])      4.059
C-O   [CH2]CC(OC)OC + hydroxyl radical ([OH])  4.138
C-H   CO[C](CCO)OC + hydrogen atom ([H])       4.172
C-H   [CH2]OC(CCO)OC + hydrogen atom ([H])     4.239
C-H   COC([CH]CO)OC + hydrogen atom ([H])      4.402
O-H   COC(CC[O])OC + hydrogen atom ([H])       4.623